# Proton affinities (computed, gas phase, 298.15 K, machine-learned potential, ±2 kJ/mol)

## C=CC(NC=CC#N)c1ccncc1

ion formed: atom; proton affinity (kJ/mol)
C=CC(NC=CC#N)c1cc[nH+]cc1: N; 958
C=CC(NC=CC#[NH+])c1ccncc1: N; 874
C=CC([NH2+]C=CC#N)c1ccncc1: N; 847

## CC(C)c1cnccc1C1CC1

CC(C)c1c[nH+]ccc1C1CC1: N; 979